## Conformers (computed, gas phase, atoms numbered as in the SMILES, hydrogens last, ±0.4 kJ/mol)

### O=C(NCc1ccccc1)c1cccc(F)c1

conformer: shape, ΔE (kJ/mol)
- 1: O1-C2-N3-C4 5°; C2-N3-C4-C5 93°; N3-C4-C5-C6 110°; O1-C2-C11-C12 157°, 0.0
- 2: O1-C2-N3-C4 3°; C2-N3-C4-C5 94°; N3-C4-C5-C6 -62°; O1-C2-C11-C12 157°, 0.2
- 3: O1-C2-N3-C4 5°; C2-N3-C4-C5 88°; N3-C4-C5-C6 101°; O1-C2-C11-C12 153°, 0.3
- 4: O1-C2-N3-C4 -4°; C2-N3-C4-C5 174°; N3-C4-C5-C6 98°; O1-C2-C11-C12 -158°, 2.2

### O=C(NCc1ccccc1)c1cccc(O)c1

- 1: O1-C2-N3-C4 5°; C2-N3-C4-C5 91°; N3-C4-C5-C6 -74°; O1-C2-C11-C12 158°; C14-C15-O16-H29 -179°, 0.0
- 2: O1-C2-N3-C4 4°; C2-N3-C4-C5 94°; N3-C4-C5-C6 -63°; O1-C2-C11-C12 158°; C14-C15-O16-H29 -179°, 0.1
- 3: O1-C2-N3-C4 5°; C2-N3-C4-C5 103°; N3-C4-C5-C6 124°; O1-C2-C11-C12 -155°; C14-C15-O16-H29 179°, 1.1
- 4: O1-C2-N3-C4 4°; C2-N3-C4-C5 -176°; N3-C4-C5-C6 -97°; O1-C2-C11-C12 160°; C14-C15-O16-H29 -179°, 2.2
- 5: O1-C2-N3-C4 2°; C2-N3-C4-C5 147°; N3-C4-C5-C6 106°; O1-C2-C11-C12 162°; C14-C15-O16-H29 -179°, 2.8

### O=C(O)CNC(=O)c1cccc(Br)c1

- 1: O1-C2-O3-H15 0°; O1-C2-C4-N5 3°; C2-C4-N5-C6 -175°; C4-N5-C6-O7 -2°; N5-C6-C8-C9 -161°, 0.0
- 2: O1-C2-O3-H15 0°; O1-C2-C4-N5 -3°; C2-C4-N5-C6 173°; C4-N5-C6-O7 3°; N5-C6-C8-C9 -19°, 0.1
- 3: O1-C2-O3-H15 0°; O1-C2-C4-N5 1°; C2-C4-N5-C6 179°; C4-N5-C6-O7 0°; N5-C6-C8-C9 4°, 0.7
- 4: O1-C2-O3-H15 0°; O1-C2-C4-N5 8°; C2-C4-N5-C6 83°; C4-N5-C6-O7 10°; N5-C6-C8-C9 161°, 4.1
- 5: O1-C2-O3-H15 -180°; O1-C2-C4-N5 -120°; C2-C4-N5-C6 -78°; C4-N5-C6-O7 6°; N5-C6-C8-C9 163°; hydrogen bond O3-H···O7 1.77 Å, 6.6

### O=C(O)CNC(=O)c1cccc(O)c1

- 1: O1-C2-O3-H15 0°; O1-C2-C4-N5 -2°; C2-C4-N5-C6 174°; C4-N5-C6-O7 2°; N5-C6-C8-C9 -17°, 0.0
- 2: O1-C2-O3-H15 0°; O1-C2-C4-N5 -3°; C2-C4-N5-C6 175°; C4-N5-C6-O7 2°; N5-C6-C8-C9 161°, 3.4
- 3: O1-C2-O3-H15 179°; O1-C2-C4-N5 122°; C2-C4-N5-C6 77°; C4-N5-C6-O7 -6°; N5-C6-C8-C9 -26°; hydrogen bond O3-H···O7 1.75 Å, 6.2
- 4: O1-C2-O3-H15 1°; O1-C2-C4-N5 -8°; C2-C4-N5-C6 -83°; C4-N5-C6-O7 -11°; N5-C6-C8-C9 -161°, 7.4

### O=C(O)c1cccc(C(=O)NCBr)c1

- 1: O1-C2-O3-H15 0°; O1-C2-C4-C5 178°; C7-C8-C9-O10 18°; C8-C9-N11-C12 173°; C9-N11-C12-Br13 -86°, 0.0
- 2: O1-C2-O3-H15 0°; O1-C2-C4-C5 -177°; C7-C8-C9-O10 -18°; C8-C9-N11-C12 172°; C9-N11-C12-Br13 -91°, 1.5
- 3: O1-C2-O3-H15 0°; O1-C2-C4-C5 0°; C7-C8-C9-O10 22°; C8-C9-N11-C12 -171°; C9-N11-C12-Br13 91°, 2.5
- 4: O1-C2-O3-H15 0°; O1-C2-C4-C5 0°; C7-C8-C9-O10 -151°; C8-C9-N11-C12 -170°; C9-N11-C12-Br13 93°, 4.6
- 5: O1-C2-O3-H15 0°; O1-C2-C4-C5 179°; C7-C8-C9-O10 150°; C8-C9-N11-C12 171°; C9-N11-C12-Br13 -91°, 6.3

### O=C(O)c1cccc(C(=O)NCC(F)(F)F)c1

- 1: O1-C2-O3-H18 0°; O1-C2-C4-C5 -179°; C7-C8-C9-O10 20°; C8-C9-N11-C12 176°; C9-N11-C12-C13 -102°, 0.0
- 2: O1-C2-O3-H18 0°; O1-C2-C4-C5 -179°; C7-C8-C9-O10 -18°; C8-C9-N11-C12 178°; C9-N11-C12-C13 -111°, 0.4
- 3: O1-C2-O3-H18 0°; O1-C2-C4-C5 -1°; C7-C8-C9-O10 22°; C8-C9-N11-C12 -179°; C9-N11-C12-C13 114°, 1.2
- 4: O1-C2-O3-H18 0°; O1-C2-C4-C5 0°; C7-C8-C9-O10 21°; C8-C9-N11-C12 176°; C9-N11-C12-C13 -102°, 1.2
- 5: O1-C2-O3-H18 1°; O1-C2-C4-C5 1°; C7-C8-C9-O10 -153°; C8-C9-N11-C12 -179°; C9-N11-C12-C13 116°, 3.1